Conformers (computed, isolated molecules, atoms numbered as in the SMILES, hydrogens last, machine-learned potential, ±0.004 eV):

O=C(OC1CCNCC1)[C@H]1C[C@H]2CCCO[C@H]2C1:

conformer: shape | relative energy (eV)
1: O1-C2-O3-C4 2°; C2-O3-C4-C5 82°; O1-C2-C10-C11 -111°; O3 on C4 equatorial; C11 on C12 axial; C18 on C17 equatorial | 0.000
2: O1-C2-O3-C4 2°; C2-O3-C4-C5 80°; O1-C2-C10-C11 -132°; O3 on C4 equatorial; C11 on C12 axial; C18 on C17 equatorial | 0.002
3: O1-C2-O3-C4 0°; C2-O3-C4-C5 156°; O1-C2-C10-C11 -142°; O3 on C4 equatorial; C11 on C12 axial; C18 on C17 equatorial | 0.011
4: O1-C2-O3-C4 -8°; C2-O3-C4-C5 -61°; O1-C2-C10-C11 16°; O3 on C4 equatorial; C11 on C12 axial; C18 on C17 equatorial | 0.045
5: O1-C2-O3-C4 0°; C2-O3-C4-C5 -81°; O1-C2-C10-C11 -79° | 0.103

O=C(OC1CCNCC1)[C@H]1C[C@@H]2CCCO[C@@H]2C1:

1: O1-C2-O3-C4 3°; C2-O3-C4-C5 -159°; O1-C2-C10-C11 -102° | 0.000
2: O1-C2-O3-C4 3°; C2-O3-C4-C5 -159°; O1-C2-C10-C11 -86° | 0.004
3: O1-C2-O3-C4 0°; C2-O3-C4-C5 -156°; O1-C2-C10-C11 -54° | 0.005
4: O1-C2-O3-C4 1°; C2-O3-C4-C5 -84°; O1-C2-C10-C11 -91° | 0.010
5: O1-C2-O3-C4 -2°; C2-O3-C4-C5 158°; O1-C2-C10-C11 -25° | 0.160

O=C(O[C@H]1CCNCN1)[C@H]1CCCNCC1:

1: O1-C2-O3-C4 -6°; C2-O3-C4-C5 171°; O1-C2-C10-C11 26°; O3 on C4 equatorial | 0.000
2: O1-C2-O3-C4 -5°; C2-O3-C4-C5 85°; O1-C2-C10-C11 25°; O3 on C4 equatorial | 0.115
3: O1-C2-O3-C4 -4°; C2-O3-C4-C5 145°; O1-C2-C10-C11 -94°; O3 on C4 equatorial | 0.135
4: O1-C2-O3-C4 3°; C2-O3-C4-C5 169°; O1-C2-C10-C11 128°; O3 on C4 equatorial; hydrogen bond N9-H···O1 2.29 Å | 0.153
5: O1-C2-O3-C4 -1°; C2-O3-C4-C5 82°; O1-C2-C10-C11 -22°; O3 on C4 equatorial | 0.221

O=C(O[C@H]1CCNCN1)[C@@H]1CCCNCC1:

1: O1-C2-O3-C4 1°; C2-O3-C4-C5 -70°; O1-C2-C10-C11 30°; O3 on C4 equatorial; hydrogen bond N9-H···O1 2.19 Å | 0.000
2: O1-C2-O3-C4 -2°; C2-O3-C4-C5 87°; O1-C2-C10-C11 110°; O3 on C4 equatorial | 0.013
3: O1-C2-O3-C4 1°; C2-O3-C4-C5 83°; O1-C2-C10-C11 -118°; O3 on C4 equatorial | 0.021
4: O1-C2-O3-C4 0°; C2-O3-C4-C5 83°; O1-C2-C10-C11 -67°; O3 on C4 equatorial | 0.049
5: O1-C2-O3-C4 -6°; C2-O3-C4-C5 145°; O1-C2-C10-C11 -55°; O3 on C4 equatorial | 0.070

O=C(O[C@H]1CCNCNC1)N1CC[C@H](O)[C@]2(CCO)SCS[C@@H]12:

1: O1-C2-O3-C4 -3°; C2-O3-C4-C5 153°; O1-C2-N11-C12 11°; C13-C14-O15-H40 -170°; C14-C16-C17-C18 -54°; hydrogen bond O19-H···N9 2.29 Å | 0.000
2: O1-C2-O3-C4 6°; C2-O3-C4-C5 78°; O1-C2-N11-C12 173°; C13-C14-O15-H40 -170°; C14-C16-C17-C18 180°; hydrogen bond O19-H···O1 2.05 Å | 0.107
3: O1-C2-O3-C4 -5°; C2-O3-C4-C5 151°; O1-C2-N11-C12 -174°; C13-C14-O15-H40 -170°; C14-C16-C17-C18 -60° | 0.136
4: O1-C2-O3-C4 0°; C2-O3-C4-C5 157°; O1-C2-N11-C12 -4°; C13-C14-O15-H40 -171°; C14-C16-C17-C18 -173° | 0.190
5: O1-C2-O3-C4 -9°; C2-O3-C4-C5 157°; O1-C2-N11-C12 -23°; C13-C14-O15-H40 -166°; C14-C16-C17-C18 -65° | 0.295

O=C(O[C@H]1CCNCNC1)Sc1cnncn1:

1: O1-C2-O3-C4 0°; C2-O3-C4-C5 161°; O1-C2-S11-C12 -1°; C2-S11-C12-C13 -14° | 0.000
2: O1-C2-O3-C4 -2°; C2-O3-C4-C5 154°; O1-C2-S11-C12 -5°; C2-S11-C12-C13 -33° | 0.051
3: O1-C2-O3-C4 -1°; C2-O3-C4-C5 158°; O1-C2-S11-C12 -2°; C2-S11-C12-C13 -29° | 0.057
4: O1-C2-O3-C4 -1°; C2-O3-C4-C5 165°; O1-C2-S11-C12 -5°; C2-S11-C12-C13 -30° | 0.148